# Car of single atoms of C, Cl and Mg, C4Cl4Mg18, computed

Start (Å):
Mg (-8.09, 0.01, 0.05); Mg (-5.68, 0.03, 0.01); Mg (-3.38, -0.04, -0.06); Mg (-1.05, -0.08, 0.02); Mg (1.51, 0.09, -0.06); Mg (3.80, -0.01, 0.02); Mg (6.31, 0.13, -0.00); Mg (8.10, 0.55, -0.01); Mg (8.19, 2.90, -0.01); Mg (6.09, 3.18, -0.05); Mg (3.90, 3.50, -0.06); Mg (2.82, 5.64, 0.07); Mg (0.92, 6.45, 0.04); Mg (-1.47, 6.44, -0.00); Mg (-3.60, 5.90, -0.00); Mg (-4.60, 3.78, -0.12); Mg (-6.56, 3.32, -0.00); Mg (-8.13, 2.39, 0.10); C (-2.73, -2.48, 0.11); C (-7.09, -2.47, 0.09); C (-5.95, -4.35, 0.03); C (-3.81, -4.36, -0.03); Cl (7.17, -2.52, 0.06); Cl (2.59, -2.44, -0.05); Cl (3.70, -4.47, -0.13); Cl (6.01, -4.41, 0.00)

Relaxed: C4Cl4Mg18
Energy released: 48.8 eV, ±2%

Relaxed positions (Å):
Mg (-10.34, 1.12, 0.36); Mg (-6.39, 2.49, 0.14); Mg (-2.86, 1.60, -0.32); Mg (0.00, 0.81, -0.55); Mg (2.49, -0.75, -0.28); Mg (5.30, -1.77, 0.20); Mg (7.97, -2.85, 0.22); Mg (10.49, -0.82, -0.16); Mg (10.08, 2.58, 0.35); Mg (7.71, 0.51, -0.12); Mg (4.80, 1.26, 0.26); Mg (2.31, 2.72, 0.47); Mg (-0.68, 3.41, 0.89); Mg (-3.46, 4.46, 0.81); Mg (-6.21, 5.51, 0.70); Mg (-5.09, 4.57, -1.73); Mg (-8.06, 4.91, -1.52); Mg (-10.55, 3.48, -1.31); C (-4.69, 0.68, 0.21); C (-8.39, 0.41, 0.82); C (-7.17, 0.18, 0.72); C (-5.83, 0.25, 0.49); Cl (10.29, -3.31, 0.26); Cl (3.31, -3.01, -0.42); Cl (5.98, -6.04, -0.31); Cl (7.94, -5.70, -0.15)

Heated to 2200 K, 1.5 ps at each temperature: C4Cl4Mg10 and 8 Mg

---

# Star of single atoms of H and N, H10N10

Start (Å):
H (-0.39, 2.60, 0.04); N (-0.70, 1.63, -0.02); H (-1.01, 0.67, -0.12); N (-1.23, -0.35, 0.01); H (-1.56, -1.38, 0.02); N (-1.84, -2.26, -0.00); H (-1.00, -1.98, -0.01); N (-0.12, -1.34, -0.02); H (0.74, -0.92, 0.06); N (1.56, -0.21, -0.09); H (2.37, 0.43, 0.14); N (3.12, 0.95, 0.05); H (1.38, 1.03, 0.08); N (0.50, 1.11, -0.06); H (-1.50, 1.06, 0.01); N (-2.61, 1.19, -0.00); H (-2.37, 0.22, -0.05); N (0.90, -2.03, -0.04); H (1.76, -2.57, 0.01); N (1.53, -1.22, -0.03)

Relaxed: 2 H2N2, HN3, 2 H2N and HN
Energy released: 1450 kcal/mol, ±2%

Relaxed positions (Å):
H (1.48, 2.78, -0.02); N (0.51, 2.48, 0.17); H (-3.06, 0.41, -0.90); N (-2.79, -0.59, -0.83); H (-1.46, -4.20, -0.49); N (-0.75, -3.51, -0.24); H (-1.27, -2.66, 0.01); N (-2.05, -0.75, 0.16); H (-1.88, 0.15, 0.65); N (2.87, -1.18, 0.05); H (4.27, 1.07, -0.01); N (3.48, 1.72, 0.10); H (1.43, 0.89, 0.61); N (0.48, 1.30, 0.56); H (-1.66, 2.67, 0.12); N (-2.58, 2.22, 0.21); H (-3.19, 2.94, 0.58); N (2.15, -3.39, -0.33); H (1.11, -3.52, -0.30); N (2.45, -2.23, -0.13)

Heated to 2200 K, 1.5 ps at each temperature: H2N2, H3N, HN3, 2 H2N and N2 (nitrogen)

---

# Stick-man of single atoms of C and H, C9H10

Start (Å):
H (0.94, -0.07, -0.10); C (0.50, 0.93, 0.06); H (-0.53, 0.79, -0.05); C (-0.93, 0.03, 0.08); H (-0.51, -0.89, -0.10); C (0.45, -0.82, -0.03); H (-0.00, -1.98, -0.03); C (-0.04, -2.83, 0.05); H (-0.08, -3.81, 0.16); C (-2.20, -0.66, -0.02); H (-1.38, -1.12, 0.05); C (1.27, -1.52, -0.08); H (2.28, -1.22, 0.00); C (-1.59, -6.55, -0.00); H (-1.20, -5.79, -0.01); C (-0.71, -5.00, -0.07); H (0.74, -5.00, 0.04); C (1.18, -5.75, -0.12); H (1.50, -6.52, -0.07)

Relaxed: C6H7 and C3H3
Energy released: 56.7 eV, ±2%